**Conformers, calculated (isolated molecules, atoms numbered as in the SMILES, hydrogens last, from a machine-learned potential, ±0.4 kJ/mol)**

**NC[C@H](O)/C=C\C1CC1**

conformer,shape,relative energy (kJ/mol)
1,H10-N1-C2-C3 161°; N1-C2-C3-O4 -53°; C2-C3-O4-H15 38°; C2-C3-C5-C6 -86°; C5-C6-C7-C8 -149°; hydrogen bond O4-H···N1 2.16 Å,0.00
2,H10-N1-C2-C3 77°; N1-C2-C3-O4 57°; C2-C3-O4-H15 -39°; C2-C3-C5-C6 -79°; C5-C6-C7-C8 140°; hydrogen bond O4-H···N1 2.20 Å,2.86
3,H10-N1-C2-C3 162°; N1-C2-C3-O4 -53°; C2-C3-O4-H15 38°; C2-C3-C5-C6 -97°; C5-C6-C7-C8 -62°; hydrogen bond O4-H···N1 2.16 Å,7.04
4,H10-N1-C2-C3 79°; N1-C2-C3-O4 57°; C2-C3-O4-H15 -39°; C2-C3-C5-C6 -94°; C5-C6-C7-C8 -135°; hydrogen bond O4-H···N1 2.22 Å,10.46
5,H10-N1-C2-C3 -79°; N1-C2-C3-O4 -53°; C2-C3-O4-H15 37°; C2-C3-C5-C6 -102°; C5-C6-C7-C8 -43°; hydrogen bond O4-H···N1 2.15 Å,14.02

**C=CCC(=O)NCCl**

conformer,shape,relative energy (kJ/mol)
1,C1-C2-C3-C4 -110°; C2-C3-C4-O5 -153°; C3-C4-N6-C7 169°; C4-N6-C7-Cl8 -89°,0.00
2,C1-C2-C3-C4 -128°; C2-C3-C4-O5 -101°; C3-C4-N6-C7 12°; C4-N6-C7-Cl8 77°,8.95
3,C1-C2-C3-C4 -5°; C2-C3-C4-O5 102°; C3-C4-N6-C7 -11°; C4-N6-C7-Cl8 -79°,10.62
4,C1-C2-C3-C4 -130°; C2-C3-C4-O5 -4°; C3-C4-N6-C7 -15°; C4-N6-C7-Cl8 -76°,11.36